Effects of one substituent (computed, gas phase, 298.15 K, from a machine-learned potential, ±0.6 kcal/mol):

**Bond dissociation enthalpy**

substituent: molecule, product, bond dissociation enthalpy (kcal/mol)
acetyl: C=CC(C=O)C(C)=O, [CH]=CC(C=O)C(C)=O + [H], 110.8
carboxymethyl: C=CC(C=O)CC(=O)O, [CH]=CC(C=O)CC(=O)O + [H], 111.5
amino: C=CC(N)C=O, [CH]=CC(N)C=O + [H], 111.5
fluoro: C=CC(F)C=O, [CH]=CC(F)C=O + [H], 112.2
isopropenyl: C=CC(C=O)C(=C)C, [CH]=CC(C=O)C(=C)C + [H], 111.1
methoxy: C=CC(C=O)OC, [CH]=CC(C=O)OC + [H], 112.0
hydroxy: C=CC(O)C=O, [CH]=CC(O)C=O + [H], 111.4
benzyl: C=CC(C=O)Cc1ccccc1, [CH]=CC(C=O)Cc1ccccc1 + [H], 111.3

4-cyanophenyl: N#Cc1ccc(C(Cl)c2ccccc2)cc1, N#Cc1ccc(C(Cl)c2cc[c]cc2)cc1 + [H], 113.1
dimethylphosphino: CP(C)C(Cl)c1ccccc1, CP(C)C(Cl)c1cc[c]cc1 + [H], 113.0
cyclopropyl: ClC(c1ccccc1)C1CC1, ClC(c1cc[c]cc1)C1CC1 + [H], 113.0
ethyl: CCC(Cl)c1ccccc1, CCC(Cl)c1cc[c]cc1 + [H], 113.0
hydroxy: OC(Cl)c1ccccc1, OC(Cl)c1cc[c]cc1 + [H], 112.9
fluoro: FC(Cl)c1ccccc1, FC(Cl)c1cc[c]cc1 + [H], 112.9

**Proton affinity**

substituent: molecule, product, proton affinity (kcal/mol)
fluoro: CC(C)CC(=O)Nc1cccc(F)c1, CC(C)CC(=[OH+])Nc1cccc(F)c1, 212.2
ethyl: CCc1cccc(NC(=O)CC(C)C)c1, CCc1cccc(NC(=[OH+])CC(C)C)c1, 219.2
carboxy: CC(C)CC(=O)Nc1cccc(C(=O)O)c1, CC(C)CC(=[OH+])Nc1cccc(C(=O)O)c1, 212.8
methylsulfonyl: CC(C)CC(=O)Nc1cccc(S(C)(=O)=O)c1, CC(C)CC(=[OH+])Nc1cccc(S(C)(=O)=O)c1, 210.1
isopropyl: CC(C)CC(=O)Nc1cccc(C(C)C)c1, CC(C)CC(=[OH+])Nc1cccc(C(C)C)c1, 219.4
formyl: CC(C)CC(=O)Nc1cccc(C=O)c1, CC(C)CC(=[OH+])Nc1cccc(C=O)c1, 211.9
acetamido: CC(=O)Nc1cccc(NC(=O)CC(C)C)c1, CC(=O)Nc1cccc(NC(=[OH+])CC(C)C)c1, 223.6
acetoxy: CC(=O)Oc1cccc(NC(=O)CC(C)C)c1, CC(=O)Oc1cccc(NC(=[OH+])CC(C)C)c1, 215.7